**Conformers, computed (gas phase, atoms numbered as in the SMILES, hydrogens last, ±0.004 eV)**

CC(C)O[C@H](c1ccnnc1)[C@H]1C[C@H](Cl)CN1

conformer: shape | energy above the lowest (eV)
1: C1-C2-O4-C5 82°; C2-O4-C5-C6 -145°; O4-C5-C6-C7 -16°; O4-C5-C12-C13 60° | 0.000
2: C1-C2-O4-C5 81°; C2-O4-C5-C6 -141°; O4-C5-C6-C7 162°; O4-C5-C12-C13 59° | 0.012
3: C1-C2-O4-C5 157°; C2-O4-C5-C6 -77°; O4-C5-C6-C7 159°; O4-C5-C12-C13 68° | 0.047
4: C1-C2-O4-C5 -71°; C2-O4-C5-C6 -98°; O4-C5-C6-C7 160°; O4-C5-C12-C13 57° | 0.051
5: C1-C2-O4-C5 67°; C2-O4-C5-C6 -96°; O4-C5-C6-C7 -35°; O4-C5-C12-C13 -177° | 0.062

CC(C)O[C@H](c1ccnnc1)[C@H]1C[C@@H](Cl)CN1

1: C1-C2-O4-C5 157°; C2-O4-C5-C6 -76°; O4-C5-C6-C7 159°; O4-C5-C12-C13 59° | 0.000
2: C1-C2-O4-C5 -80°; C2-O4-C5-C6 -75°; O4-C5-C6-C7 -38°; O4-C5-C12-C13 -179° | 0.005
3: C1-C2-O4-C5 156°; C2-O4-C5-C6 -77°; O4-C5-C6-C7 -27°; O4-C5-C12-C13 58° | 0.008
4: C1-C2-O4-C5 68°; C2-O4-C5-C6 -100°; O4-C5-C6-C7 -32°; O4-C5-C12-C13 -61° | 0.019
5: C1-C2-O4-C5 70°; C2-O4-C5-C6 -100°; O4-C5-C6-C7 -33°; O4-C5-C12-C13 -179° | 0.038

CC(C)O[C@H](c1ccnnc1)[C@@H]1C[C@H](Cl)CN1

1: C1-C2-O4-C5 156°; C2-O4-C5-C6 -83°; O4-C5-C6-C7 -17°; O4-C5-C12-C13 57° | 0.000
2: C1-C2-O4-C5 -169°; C2-O4-C5-C6 -104°; O4-C5-C6-C7 -17°; O4-C5-C12-C13 58° | 0.019
3: C1-C2-O4-C5 -80°; C2-O4-C5-C6 -75°; O4-C5-C6-C7 -29°; O4-C5-C12-C13 -57° | 0.035
4: C1-C2-O4-C5 -82°; C2-O4-C5-C6 -77°; O4-C5-C6-C7 -43°; O4-C5-C12-C13 -68° | 0.044